Computed enthalpies of isomers (isolated molecules, 298.15 K)

C11H10FNO (±0.6 kcal/mol)

isomer                             relative enthalpy (kcal/mol)
OCc1ccc(-c2ccc(F)cc2)[nH]1         0.0
N#CCCC(=O)Cc1ccc(F)cc1             1.0
C=C(/C=C/c1ccc(F)cc1)C(N)=O        3.8
NCc1ccc(-c2ccc(F)cc2)o1            7.6
N#CCC/C(O)=C/c1ccc(F)cc1           8.2
COc1ccc(-c2ccc(F)[nH]2)cc1         12.6
N#Cc1ccc(/C=C/[C@@H](O)CF)cc1      14.1
CC(=O)NC=C=Cc1ccc(F)cc1            20.5
N#Cc1ccc(C[C@@H](F)[C@@H]2CO2)cc1  27.5
CC(=O)NC#CCc1ccc(F)cc1             29.2
CC#CC/C(=N\O)c1ccc(F)cc1           66.8
C#CC/C(Cc1ccc(F)cc1)=N/O           70.1

C15H31ClO2Si (±0.3 kcal/mol)

isomer                                           relative enthalpy (kcal/mol)
CCOCC[C@@]1(Cl)CC[C@H](C)C[C@@H]1[Si](C)(C)CCO   0.0
CCOCC[C@@]1(Cl)CC[C@@H](C)C[C@@H]1[Si](C)(C)CCO  0.1
CCOCC[C@@]1(Cl)CC[C@H](C)C[C@H]1[Si](C)(C)CCO    0.7

C14H20N2OS2 (±0.3 kcal/mol)

isomer                                 relative enthalpy (kcal/mol)
O=C(N[C@@]12CCCCS[C@H]1CCCC2)c1nccs1   0.0
O=C(N[C@@]12CCCCS[C@@H]1CCCC2)c1nccs1  0.8

C6H8N2O2 (±0.2 kcal/mol)

isomer                      relative enthalpy (kcal/mol)
N#CC[C@@H]1N[C@H]1CC(=O)O   0.0
N#CC[C@@H]1N[C@@H]1CC(=O)O  0.7

C15H11N3O (±0.3 kcal/mol)

isomer                          relative enthalpy (kcal/mol)
Oc1cccc(/C=N/c2cccc3ncncc23)c1  0.0
Oc1cccc(/C=N\c2cccc3ncncc23)c1  4.7

C13H12N2O3S (±0.3 kcal/mol)

isomer                              relative enthalpy (kcal/mol)
CS(=O)(=O)c1ccccc1/N=C(\O)c1ccccn1  0.0
CS(=O)(=O)c1ccccc1/N=C(/O)c1ccccn1  2.9

C8H11BO2 (±0.2 kcal/mol)

isomer                       relative enthalpy (kcal/mol)
C#C[C@@H]1C=CCC[C@H]1B(O)O   0.0
C#C[C@@H]1C=CCC[C@@H]1B(O)O  0.2

C5H6F2O2 (±0.19 kcal/mol)

isomer                      relative enthalpy (kcal/mol)
CC(=O)[C@@H]1O[C@H]1C(F)F   0.0
CC(=O)[C@@H]1O[C@@H]1C(F)F  1.5